Calculated positions (Å), relaxed molecules. Atoms in the order of the SMILES, hydrogens last

C[S@](=O)COC(F)(F)F

Angles: C1–S2–O3 107°, C1–S2–C4 95°, O3–S2–C4 103°, S2–C4–O5 112°, C4–O5–C6 115°, O5–C6–F7 112°, O5–C6–F8 112°, O5–C6–F9 108°, F7–C6–F8 107°, F7–C6–F9 109°, F8–C6–F9 109°

C1: at (-0.564, -1.318, 1.568)
S2: at (-1.296, 0.133, 0.808)
O3: at (-2.689, -0.215, 0.448)
C4: at (-0.396, -0.034, -0.771)
O5: at (1.009, 0.091, -0.594)
C6: at (1.523, 1.294, -0.919)
F7: at (0.948, 2.288, -0.240)
F8: at (1.368, 1.569, -2.215)
F9: at (2.809, 1.275, -0.642)
H10: at (0.517, -1.197, 1.608)
H11: at (-0.974, -1.392, 2.571)
H12: at (-0.849, -2.188, 0.979)
H13: at (-0.606, -1.028, -1.159)
H14: at (-0.799, 0.722, -1.441)

CC(=O)c1cc(C=O)on1

Angles: C1–C2–O3 124°, C1–C2–C4 118°, O3–C2–C4 119°, C2–C4–C5 127°, C2–C4–N10 121°, C5–C4–N10 112°, C4–C5–C6 103°, C5–C6–C7 133°, C5–C6–O9 110°, C7–C6–O9 116°, C6–C7–O8 122°, C6–O9–N10 109°, C4–N10–O9 106°

C1: at (-1.045, 2.533, -0.800)
C2: at (0.134, 1.609, -0.827)
O3: at (1.182, 1.869, -1.376)
C4: at (-0.004, 0.294, -0.137)
C5: at (0.970, -0.731, -0.039)
C6: at (0.334, -1.689, 0.679)
C7: at (0.733, -3.022, 1.159)
O8: at (1.827, -3.482, 0.941)
O9: at (-0.919, -1.287, 0.994)
N10: at (-1.123, -0.031, 0.474)
H11: at (-0.797, 3.443, -1.335)
H12: at (-1.317, 2.757, 0.230)
H13: at (-1.907, 2.046, -1.255)
H14: at (1.966, -0.743, -0.439)
H15: at (-0.035, -3.565, 1.729)

CN(C)[C@H]1N[C@@H]1Br

Angles: C1–N2–C3 112°, C1–N2–C4 110°, C3–N2–C4 111°, N2–C4–N5 115°, N2–C4–C6 119°, N5–C4–C6 59°, C4–N5–C6 61°, C4–C6–N5 60°, C4–C6–Br7 119°, N5–C6–Br7 119°

C1: at (-0.668, -1.361, 0.865)
N2: at (-0.670, -0.186, 0.011)
C3: at (-1.142, -0.495, -1.328)
C4: at (0.632, 0.386, -0.035)
N5: at (0.684, 1.781, -0.487)
C6: at (0.974, 1.469, 0.899)
Br7: at (2.773, 1.607, 1.538)
H8: at (-0.017, -2.160, 0.479)
H9: at (-0.325, -1.088, 1.861)
H10: at (-1.682, -1.752, 0.940)
H11: at (-2.162, -0.871, -1.271)
H12: at (-1.135, 0.413, -1.925)
H13: at (-0.520, -1.255, -1.824)
H14: at (1.452, -0.262, -0.351)
H15: at (1.543, 1.951, -0.998)
H16: at (0.264, 1.823, 1.628)

[SiH3]OCCc1ccccc1

Angles: Si1–O2–C3 125°, O2–C3–C4 110°, C3–C4–C5 112°, C4–C5–C6 121°, C4–C5–C10 121°, C6–C5–C10 119°, C5–C6–C7 121°, C6–C7–C8 120°, C7–C8–C9 120°, C8–C9–C10 120°, C5–C10–C9 121°

Si1: at (-2.517, 0.023, 0.719)
O2: at (-1.705, 1.445, 0.703)
C3: at (-0.500, 1.695, 1.403)
C4: at (0.679, 1.727, 0.438)
C5: at (0.876, 0.399, -0.237)
C6: at (1.621, -0.607, 0.377)
C7: at (1.746, -1.861, -0.209)
C8: at (1.121, -2.126, -1.424)
C9: at (0.375, -1.132, -2.045)
C10: at (0.255, 0.122, -1.455)
H11: at (-3.706, 0.124, 1.589)
H12: at (-2.961, -0.274, -0.653)
H13: at (-1.644, -1.054, 1.229)
H14: at (-0.328, 0.926, 2.164)
H15: at (-0.600, 2.655, 1.907)
H16: at (1.573, 2.001, 1.001)
H17: at (0.498, 2.506, -0.302)
H18: at (2.110, -0.406, 1.323)
H19: at (2.330, -2.628, 0.278)
H20: at (1.219, -3.100, -1.883)
H21: at (-0.113, -1.329, -2.989)
H22: at (-0.331, 0.894, -1.937)